**Computed isomers of C7H15NOS (isolated molecules, 298.15 K, machine-learned potential, ±0.009 eV)**

isomer	enthalpy above the lowest of these (eV)
CS[C@H]1CC[C@@H](N)C[C@@H]1O	0.008
CS[C@H]1CC[C@@H](N)C[C@H]1O	0.061
CS[C@H]1CC[C@H](N)C[C@H]1O	0.007
CS[C@H]1CC[C@H](N)C[C@@H]1O	0.000